Tautomeric equilibria (computed, gas phase, 298.15 K, ±0.03 eV)

| tautomer A | tautomer B | ΔH (A to B) (eV) | ΔG (A to B) (eV) |
| --- | --- | --- | --- |
| CN(CCc1ccccc1)C(O)=CC(F)(F)F | CN(CCc1ccccc1)C(=O)CC(F)(F)F | -0.850 | -0.867 |
| CN(CCc1ccccc1)C(=O)CC(=N)O | CN(CCc1ccccc1)C(=O)CC(N)=O | -0.541 | -0.532 |
| CN(CCc1ccccc1)C(=O)C=C(N)O | CN(CCc1ccccc1)C(=O)CC(N)=O | -0.379 | -0.377 |
| CN(CCc1ccccc1)C(O)=CC(N)=O | CN(CCc1ccccc1)C(=O)CC(N)=O | -0.311 | -0.331 |
| CN(CCc1ccccc1)C(O)=CC(=N)O | CN(CCc1ccccc1)C(=O)CC(N)=O | -1.007 | -1.011 |
| CN(CCc1ccccc1)C(O)=CCN | CN(CCc1ccccc1)C(=O)CCN | -0.862 | -0.904 |